Calculated proton affinity by substituent (gas phase, 298.15 K, machine-learned potential, ±0.6 kcal/mol)

| substituent | molecule | product | proton affinity (kcal/mol) |
| --- | --- | --- | --- |
| cyano | N#Cc1ccc([N+](=O)[O-])nn1 | N#Cc1ccc([N+](=O)[O-])[nH+]n1 | 193.2 |
| trifluoromethyl | O=[N+]([O-])c1ccc(C(F)(F)F)nn1 | O=[N+]([O-])c1ccc(C(F)(F)F)n[nH+]1 | 196.2 |
| methylsulfonyl | CS(=O)(=O)c1ccc([N+](=O)[O-])nn1 | CS(=O)(=O)c1ccc([N+](=O)[O-])[nH+]n1 | 197.5 |
| fluoro | O=[N+]([O-])c1ccc(F)nn1 | O=[N+]([O-])c1ccc(F)n[nH+]1 | 198.0 |
| carboxy | O=C(O)c1ccc([N+](=O)[O-])nn1 | O=C(O)c1ccc([N+](=O)[O-])[nH+]n1 | 199.0 |
| formyl | O=Cc1ccc([N+](=O)[O-])nn1 | O=Cc1ccc([N+](=O)[O-])[nH+]n1 | 199.2 |
| chloro | O=[N+]([O-])c1ccc(Cl)nn1 | O=[N+]([O-])c1ccc(Cl)n[nH+]1 | 200.5 |
| carbamoyl | NC(=O)c1ccc([N+](=O)[O-])nn1 | NC(=O)c1ccc([N+](=O)[O-])[nH+]n1 | 201.2 |
| bromo | O=[N+]([O-])c1ccc(Br)nn1 | O=[N+]([O-])c1ccc(Br)n[nH+]1 | 201.4 |
| acetyl | CC(=O)c1ccc([N+](=O)[O-])nn1 | CC(=O)c1ccc([N+](=O)[O-])[nH+]n1 | 202.3 |
| H | O=[N+]([O-])c1cccnn1 | O=[N+]([O-])c1cccn[nH+]1 | 204.3 |
| methoxycarbonyl | COC(=O)c1ccc([N+](=O)[O-])nn1 | COC(=O)c1ccc([N+](=O)[O-])[nH+]n1 | 204.4 |
| hydroxy | O=[N+]([O-])c1ccc(O)nn1 | O=[N+]([O-])c1ccc(O)n[nH+]1 | 204.4 |
| ethynyl | C#Cc1ccc([N+](=O)[O-])nn1 | C#Cc1ccc([N+](=O)[O-])[nH+]n1 | 205.1 |
| mercapto | O=[N+]([O-])c1ccc(S)nn1 | O=[N+]([O-])c1ccc(S)n[nH+]1 | 205.7 |
| acetoxy | CC(=O)Oc1ccc([N+](=O)[O-])nn1 | CC(=O)Oc1ccc([N+](=O)[O-])[nH+]n1 | 207.0 |
| hydroxymethyl | O=[N+]([O-])c1ccc(CO)nn1 | O=[N+]([O-])c1ccc(CO)n[nH+]1 | 208.6 |
| methyl | Cc1ccc([N+](=O)[O-])nn1 | Cc1ccc([N+](=O)[O-])[nH+]n1 | 208.7 |
| methoxy | COc1ccc([N+](=O)[O-])nn1 | COc1ccc([N+](=O)[O-])[nH+]n1 | 209.1 |
| vinyl | C=Cc1ccc([N+](=O)[O-])nn1 | C=Cc1ccc([N+](=O)[O-])[nH+]n1 | 209.1 |
| acetamido | CC(=O)Nc1ccc([N+](=O)[O-])nn1 | CC(=O)Nc1ccc([N+](=O)[O-])[nH+]n1 | 209.7 |
| ethyl | CCc1ccc([N+](=O)[O-])nn1 | CCc1ccc([N+](=O)[O-])[nH+]n1 | 209.8 |
| methylthio | CSc1ccc([N+](=O)[O-])nn1 | CSc1ccc([N+](=O)[O-])[nH+]n1 | 209.9 |
| isopropyl | CC(C)c1ccc([N+](=O)[O-])nn1 | CC(C)c1ccc([N+](=O)[O-])[nH+]n1 | 210.8 |
| aminomethyl | NCc1ccc([N+](=O)[O-])nn1 | NCc1ccc([N+](=O)[O-])[nH+]n1 | 211.1 |
| cyclopropyl | O=[N+]([O-])c1ccc(C2CC2)nn1 | O=[N+]([O-])c1ccc(C2CC2)n[nH+]1 | 211.4 |
| benzyl | O=[N+]([O-])c1ccc(Cc2ccccc2)nn1 | O=[N+]([O-])c1ccc(Cc2ccccc2)n[nH+]1 | 211.5 |
| tert-butyl | CC(C)(C)c1ccc([N+](=O)[O-])nn1 | CC(C)(C)c1ccc([N+](=O)[O-])[nH+]n1 | 211.5 |
| phenyl | O=[N+]([O-])c1ccc(-c2ccccc2)nn1 | O=[N+]([O-])c1ccc(-c2ccccc2)n[nH+]1 | 211.9 |
| amino | Nc1ccc([N+](=O)[O-])nn1 | Nc1ccc([N+](=O)[O-])[nH+]n1 | 213.1 |
| dimethylamino | CN(C)c1ccc([N+](=O)[O-])nn1 | CN(C)c1ccc([N+](=O)[O-])[nH+]n1 | 219.0 |